**Deprotonation enthalpies (computed, gas phase, 298.15 K, ±0.5 kcal/mol)**

O=C(O)Cc1cccc(CCl)c1

ion formed: atom | deprotonation enthalpy (kcal/mol)
- O=C([O-])Cc1cccc(CCl)c1: O | 337.6
- O=C(O)[CH-]c1cccc(CCl)c1: C | 345.4

CS(=O)(=O)c1ccc(C=[N+]=[N-])cc1

- [CH2-]S(=O)(=O)c1ccc(C=[N+]=[N-])cc1: C | 362.3

N#CCN=CCC(=O)O

- N#CCN=C[CH-]C(=O)O: C | 330.4
- N#CCN=CCC(=O)[O-]: O | 331.4
- N#C[CH-]N=CCC(=O)O: C | 339.4